**Conformers, computed (gas phase, atoms numbered as in the SMILES, hydrogens last, from a machine-learned potential, ±0.4 kJ/mol)**

O[C@@H]1CC[C@@H](F)CC[C@H](Cl)C1

conformer: shape | ΔE (kJ/mol)
1: H12-O1-C2-C3 -51° | 0.00
2: H12-O1-C2-C3 71° | 2.33
3: H12-O1-C2-C3 178° | 8.56
4: H12-O1-C2-C3 -169° | 10.84
5: H12-O1-C2-C3 174° | 14.31

O[C@@H]1CC[C@H](F)CC[C@@H](Cl)C1

1: H12-O1-C2-C3 -52° | 0.00
2: H12-O1-C2-C3 42° | 4.69
3: H12-O1-C2-C3 -63° | 9.76
4: H12-O1-C2-C3 174° | 12.62
5: H12-O1-C2-C3 65° | 15.32